Calculated enthalpies of isomers (gas phase, 298.15 K)

**C8H12O2S (±0.2 kcal/mol)**

| isomer | relative enthalpy (kcal/mol) |
| --- | --- |
| C=CCC(=O)/C=C\[C@@H](O)SC | 0.9 |
| C=CCC(=O)/C=C/[C@@H](O)SC | 0.0 |

**C3H9P (±0.2 kcal/mol)**

| isomer | relative enthalpy (kcal/mol) |
| --- | --- |
| CCCP | 3.0 |
| CC[P@@H]C | 0.0 |

**C17H29N3O (±0.3 kcal/mol)**

| isomer | relative enthalpy (kcal/mol) |
| --- | --- |
| N#C[C@H]1CC[C@@H]([C@@H](CO)N[C@]23CCCC[C@@H]2CNC3)CC1 | 3.5 |
| N#C[C@H]1CC[C@@H]([C@@H](CO)N[C@@]23CCCC[C@@H]2CNC3)CC1 | 0.0 |

**C11H13BrN2O2S (±0.3 kcal/mol)**

| isomer | relative enthalpy (kcal/mol) |
| --- | --- |
| CC(=O)Sc1c(N(C)C)ccc(/C=N\O)c1Br | 2.2 |
| CC(=O)Sc1c(N(C)C)ccc(/C=N/O)c1Br | 0.0 |

**C9H11NO3 (±0.6 kcal/mol)**

| isomer | relative enthalpy (kcal/mol) |
| --- | --- |
| CC[C@@H](O)c1ccc([N+](=O)[O-])cc1 | 72.0 |
| O=[N+]([O-])C[C@@H](O)Cc1ccccc1 | 71.0 |
| OC(O)(Cc1ccncc1)[C@@H]1CO1 | 37.9 |
| N[C@@H](O)C(=O)COc1ccccc1 | 26.0 |
| N[C@@](O)(CC=O)Oc1ccccc1 | 18.1 |
| COC(=O)[C@@H](O)Cc1ccncc1 | 12.1 |
| Nc1ccc(CC(=O)C(O)O)cc1 | 10.1 |
| Nc1ccc(C(O)(O)CC=O)cc1 | 9.7 |
| CC(=O)CC(O)(O)c1ccncc1 | 8.9 |
| CC(=O)O[C@@H](O)Cc1ccncc1 | 1.9 |
| O=C(O)CC[C@@H](O)c1ccncc1 | 1.6 |
| NC(=O)C[C@@H](O)Oc1ccccc1 | 0.0 |

**C12H16OS (±0.2 kcal/mol)**

| isomer | relative enthalpy (kcal/mol) |
| --- | --- |
| CC(=O)C[C@@H]1CC[C@@H](c2cccs2)C1 | 0.4 |
| CC(=O)C[C@@H]1CC[C@H](c2cccs2)C1 | 0.0 |

**C13H25N3O3S (±0.3 kcal/mol)**

| isomer | relative enthalpy (kcal/mol) |
| --- | --- |
| OCC[C@@H]1O[C@@H](CN[C@@H]2CNC[C@H]2O)[C@H]2SCNC[C@@H]21 | 7.2 |
| OCC[C@@H]1O[C@@H](CN[C@@H]2CNC[C@H]2O)[C@@H]2SCNC[C@@H]21 | 3.6 |
| OCC[C@@H]1O[C@@H](CN[C@@H]2CNC[C@H]2O)[C@@H]2SCNC[C@H]21 | 2.8 |
| OCC[C@@H]1O[C@@H](CN[C@H]2CNC[C@@H]2O)[C@@H]2SCNC[C@@H]21 | 0.0 |

**C14H17NO2 (±0.3 kcal/mol)**

| isomer | relative enthalpy (kcal/mol) |
| --- | --- |
| O=C(Oc1cccnc1)[C@@H]1CC[C@@H]2CCC[C@H]21 | 8.5 |
| O=C(Oc1cccnc1)[C@@H]1CC[C@H]2CCC[C@@H]21 | 8.2 |
| O=C(Oc1cccnc1)[C@@H]1CC[C@@H]2CCC[C@@H]21 | 1.5 |
| O=C(Oc1cccnc1)[C@@H]1CC[C@H]2CCC[C@H]21 | 0.0 |